**Binding of pairs of molecules, computed (gas phase, best geometry found, against the relaxed molecules far apart, ±0.1 kcal/mol)**

| pair | energy gained on contact (kcal/mol) | closest contact |
| --- | --- | --- |
| CC[C@@H](O)CO with bromomethane, CBr | 3.9 | H···H 2.42 Å |